Heats of reaction, computed (isolated molecules, 298.15 K, from a machine-learned potential, ±3 kJ/mol)

{"reaction": "CCc1cccc(C=CCCl)c1 + ClCl (chlorine) → CC(Cl)c1cccc(C=CCCl)c1 + Cl (hydrogen chloride)", "type": "chlorination of a saturated carbon", "heat_of_reaction_kj_per_mol": -126}
{"reaction": "CCc1cccc(C=CCCl)c1 + C (methane) → CC=Cc1cccc(CC)c1 + CCl (chloromethane)", "type": "exchange of groups with methane", "heat_of_reaction_kj_per_mol": 15}
{"reaction": "CCc1cccc(C=CCCl)c1 + ClCl (chlorine) → CCc1cccc(C=CC(Cl)Cl)c1 + Cl (hydrogen chloride)", "type": "chlorination of a saturated carbon", "heat_of_reaction_kj_per_mol": -112}
{"reaction": "CCc1cccc(C=CCCl)c1 + C=CC=C (1,3-butadiene) → CCc1cccc(C2CC=CCC2CCl)c1", "type": "Diels-Alder reaction with 1,3-butadiene", "heat_of_reaction_kj_per_mol": -163}
{"reaction": "CCc1cccc(C=CCO)c1 + Br (hydrogen bromide) → CCc1cccc(C(Br)CCO)c1", "type": "addition of hydrogen bromide to the C=C bond", "heat_of_reaction_kj_per_mol": -64}
{"reaction": "CCc1cccc(C=CCO)c1 + O[N+](=O)[O-] (nitric acid) → CCc1cc(C=CCO)cc([N+](=O)[O-])c1 + O (water)", "type": "nitration of the aromatic ring with nitric acid", "heat_of_reaction_kj_per_mol": -129}
{"reaction": "CCc1cccc(C=CCO)c1 + ClCl (chlorine) → CCc1cc(Cl)cc(C=CCO)c1 + Cl (hydrogen chloride)", "type": "chlorination of the aromatic ring", "heat_of_reaction_kj_per_mol": -124}
{"reaction": "CCc1cccc(C=CCO)c1 + C (methane) → C=CCO (allyl alcohol) + CCc1cccc(C)c1", "type": "exchange of groups with methane", "heat_of_reaction_kj_per_mol": 31}
{"reaction": "CCc1cccc(C=CCc2ccccc2)c1 + Cl (hydrogen chloride) → CCc1cccc(C(Cl)CCc2ccccc2)c1", "type": "addition of hydrogen chloride to the C=C bond", "heat_of_reaction_kj_per_mol": -58}
{"reaction": "CCc1cccc(C=CCc2ccccc2)c1 + ClCl (chlorine) → CCc1cccc(C=CC(Cl)c2ccccc2)c1 + Cl (hydrogen chloride)", "type": "chlorination of a saturated carbon", "heat_of_reaction_kj_per_mol": -121}
{"reaction": "CCc1cccc(C=CCc2ccccc2)c1 + O[N+](=O)[O-] (nitric acid) → CCc1cccc(C=CCc2ccccc2[N+](=O)[O-])c1 + O (water)", "type": "nitration of the aromatic ring with nitric acid", "heat_of_reaction_kj_per_mol": -120}
{"reaction": "CCc1cccc(C=CCc2ccccc2)c1 + ClCl (chlorine) → CCc1ccc(Cl)c(C=CCc2ccccc2)c1 + Cl (hydrogen chloride)", "type": "chlorination of the aromatic ring", "heat_of_reaction_kj_per_mol": -122}